## Conformers, computed (isolated molecules, atoms numbered as in the SMILES, hydrogens last, ±0.4 kJ/mol)

### COc1ccc([C@@H](Cl)CCl)cc1

conformer	shape	energy above the lowest (kJ/mol)
1	C1-O2-C3-C4 179°; C5-C6-C7-Cl8 -61°; C6-C7-C9-Cl10 64°	0.0
2	C1-O2-C3-C4 180°; C5-C6-C7-Cl8 -54°; C6-C7-C9-Cl10 172°	3.7
3	C1-O2-C3-C4 178°; C5-C6-C7-Cl8 143°; C6-C7-C9-Cl10 -61°	7.7

### COc1ccc([C@@H](Cl)COC(C)=O)cc1

conformer	shape	energy above the lowest (kJ/mol)
1	C1-O2-C3-C4 -1°; C5-C6-C7-Cl8 125°; C6-C7-C9-O10 50°; C7-C9-O10-C11 73°; C9-O10-C11-C12 -179°	0.0
2	C1-O2-C3-C4 0°; C5-C6-C7-Cl8 129°; C6-C7-C9-O10 49°; C7-C9-O10-C11 72°; C9-O10-C11-C12 -178°	0.1
3	C1-O2-C3-C4 179°; C5-C6-C7-Cl8 -53°; C6-C7-C9-O10 180°; C7-C9-O10-C11 -76°; C9-O10-C11-C12 179°	0.1
4	C1-O2-C3-C4 0°; C5-C6-C7-Cl8 -55°; C6-C7-C9-O10 49°; C7-C9-O10-C11 72°; C9-O10-C11-C12 -178°	0.6
5	C1-O2-C3-C4 179°; C5-C6-C7-Cl8 133°; C6-C7-C9-O10 180°; C7-C9-O10-C11 -76°; C9-O10-C11-C12 179°	0.6

### COc1ccc([C@@H](Cl)CS)cc1

conformer	shape	energy above the lowest (kJ/mol)
1	C1-O2-C3-C4 -1°; C5-C6-C7-Cl8 121°; C6-C7-C9-S10 64°; C7-C9-S10-H21 -63°	0.0
2	C1-O2-C3-C4 178°; C5-C6-C7-Cl8 -59°; C6-C7-C9-S10 170°; C7-C9-S10-H21 62°	3.6
3	C1-O2-C3-C4 180°; C5-C6-C7-Cl8 -61°; C6-C7-C9-S10 64°; C7-C9-S10-H21 77°	6.0
4	C1-O2-C3-C4 -179°; C5-C6-C7-Cl8 138°; C6-C7-C9-S10 -63°; C7-C9-S10-H21 -68°	8.7
5	C1-O2-C3-C4 -1°; C5-C6-C7-Cl8 140°; C6-C7-C9-S10 -63°; C7-C9-S10-H21 -69°	8.9